## Addition of water to the C≡N bond with O by substituent (computed, isolated molecules, 298.15 K, ±0.02 eV)

| substituent | molecule | product | reaction enthalpy (eV) |
| --- | --- | --- | --- |
| vinyl | C=CCCC(C#N)C=C | C=CCCC(C=C)C(N)=O | -0.740 |
| H | C=CCCCC#N | C=CCCCC(N)=O | -0.724 |
| tert-butyl | C=CCCC(C#N)C(C)(C)C | C=CCCC(C(N)=O)C(C)(C)C | -0.684 |
| hydroxy | C=CCCC(O)C#N | C=CCCC(O)C(N)=O | -0.934 |
| amino | C=CCCC(N)C#N | C=CCCC(N)C(N)=O | -0.840 |
| cyclopropyl | C=CCCC(C#N)C1CC1 | C=CCCC(C(N)=O)C1CC1 | -0.709 |
| methyl | C=CCCC(C)C#N | C=CCCC(C)C(N)=O | -0.743 |
| cyano | C=CCCC(C#N)C#N | C=CCCC(C#N)C(N)=O | -0.998 |
| dimethylphosphino | C=CCCC(C#N)P(C)C | C=CCCC(C(N)=O)P(C)C | -0.675 |